Bond dissociation enthalpy by substituent, computed (gas phase, 298.15 K, ±0.02 eV):

| substituent | molecule | product | bond dissociation enthalpy (eV) |
| --- | --- | --- | --- |
| dimethylphosphoryl | CP(C)(=O)c1ccc(CO)cc1 | CP(C)(=O)c1[c]cc(CO)cc1 + [H] | 4.826 |
| acetyl | CC(=O)c1ccc(CO)cc1 | CC(=O)c1[c]cc(CO)cc1 + [H] | 4.843 |
| methylthio | CSc1ccc(CO)cc1 | CSc1[c]cc(CO)cc1 + [H] | 4.857 |
| 4-fluorophenyl | OCc1ccc(-c2ccc(F)cc2)cc1 | OCc1c[c]c(-c2ccc(F)cc2)cc1 + [H] | 4.872 |
| phenyl | OCc1ccc(-c2ccccc2)cc1 | OCc1c[c]c(-c2ccccc2)cc1 + [H] | 4.879 |
| 4-pyridyl | OCc1ccc(-c2ccncc2)cc1 | OCc1c[c]c(-c2ccncc2)cc1 + [H] | 4.881 |
| benzyl | OCc1ccc(Cc2ccccc2)cc1 | OCc1c[c]c(Cc2ccccc2)cc1 + [H] | 4.882 |
| acetamido | CC(=O)Nc1ccc(CO)cc1 | CC(=O)Nc1[c]cc(CO)cc1 + [H] | 4.889 |
| dimethoxyphosphoryl | COP(=O)(OC)c1ccc(CO)cc1 | COP(=O)(OC)c1[c]cc(CO)cc1 + [H] | 4.904 |
| hydroxymethyl | OCc1ccc(CO)cc1 | OCc1[c]cc(CO)cc1 + [H] | 4.910 |
| amino | Nc1ccc(CO)cc1 | Nc1[c]cc(CO)cc1 + [H] | 4.911 |
| nitroamino | O=[N+]([O-])Nc1ccc(CO)cc1 | O=[N+]([O-])Nc1[c]cc(CO)cc1 + [H] | 4.916 |
| methoxycarbonyl | COC(=O)c1ccc(CO)cc1 | COC(=O)c1[c]cc(CO)cc1 + [H] | 4.924 |
| acetoxy | CC(=O)Oc1ccc(CO)cc1 | CC(=O)Oc1[c]cc(CO)cc1 + [H] | 4.933 |
| bromo | OCc1ccc(Br)cc1 | OCc1c[c]c(Br)cc1 + [H] | 4.944 |
| carboxy | O=C(O)c1ccc(CO)cc1 | O=C(O)c1[c]cc(CO)cc1 + [H] | 4.946 |
| cyano | N#Cc1ccc(CO)cc1 | N#Cc1[c]cc(CO)cc1 + [H] | 4.948 |
| chloro | OCc1ccc(Cl)cc1 | OCc1c[c]c(Cl)cc1 + [H] | 4.954 |
| hydroxy | OCc1ccc(O)cc1 | OCc1c[c]c(O)cc1 + [H] | 4.961 |
| carbamoyl | NC(=O)c1ccc(CO)cc1 | NC(=O)c1[c]cc(CO)cc1 + [H] | 4.986 |